Isomers (calculated, isolated molecules, 298.15 K)

C8H4N2O2 (±0.5 kcal/mol)

isomer                 relative enthalpy (kcal/mol)
N#Cc1cc(-c2ccco2)on1   24.4
N#CC(=O)C(=O)c1ccncc1  0.0

C6H12N2O2Si (±0.5 kcal/mol)

isomer                            relative enthalpy (kcal/mol)
C[Si](C)(C)/C=C/C=N/[N+](=O)[O-]  126.1
C[Si](C)(C)N(O)c1ccno1            87.6
C[Si](C)(C)c1nnc(CO)o1            50.4
C[Si](C)(C)N[C@@H](C#N)C(=O)O     14.8
C[Si](C)(C)N(CC#N)C(=O)O          3.0
C[Si](C)(C)[C@@H]1NC(=O)NC1=O     0.0

C9H18O (±0.5 kcal/mol)

isomer                    relative enthalpy (kcal/mol)
C=CCC[C@@H](O)C(C)(C)C    9.0
CC[C@@H]1CC[C@@H](COC)C1  8.2
CC[C@@H](O)/C=C/C(C)(C)C  6.1
COC[C@H]1CC[C@H](C)CC1    1.8
CC(C)CCCCCC=O             1.2
C[C@@H](CCC=O)C(C)(C)C    0.0

C15H23BrN2O4S (±0.3 kcal/mol)

isomer                                                               relative enthalpy (kcal/mol)
CC(=O)[C@@H]1[C@@H](OC(=O)[C@@H]2N[C@H](C(N)=O)CCS2)CCC[C@@]1(C)Br   6.2
CC(=O)[C@@H]1[C@H](OC(=O)[C@@H]2N[C@@H](C(N)=O)CCS2)CCC[C@@]1(C)Br   5.1
CC(=O)[C@@H]1[C@@H](OC(=O)[C@@H]2N[C@@H](C(N)=O)CCS2)CCC[C@@]1(C)Br  1.0
CC(=O)[C@@H]1[C@@H](OC(=O)[C@H]2N[C@@H](C(N)=O)CCS2)CCC[C@@]1(C)Br   0.0

C12H12F3NO (±0.7 kcal/mol)

isomer                               relative enthalpy (kcal/mol)
FC(F)(F)O[C@@H]1C=CCC[C@H]1c1ccncc1  2.3
Nc1ccc([C@@H]2CCC=C2OC(F)(F)F)cc1    0.0

C21H36OS (±1 kcal/mol)

isomer                                                    relative enthalpy (kcal/mol)
C1CCC(CCC[C@@H]2CS[C@@H]3[C@H]2CCCC[C@H]2CCCO[C@@H]23)C1  1.5
C1CCC[C@@]23C[C@@H](CCC[C@H]4CCSC4)CC[C@@H]2CO[C@@H]3CC1  0.0